Bonds broken and formed, calculated (gas phase, 298.15 K, bond dissociation enthalpies in kJ/mol, ±2 kJ/mol)

CN(CCO)[N+](=O)[O-] + ClCl (chlorine) → CN(C(Cl)CO)[N+](=O)[O-] + Cl (hydrogen chloride): ΔH -119 kJ/mol
  broken: C-H in CN(CCO)[N+](=O)[O-] 389, Cl-Cl in ClCl (chlorine) 242
  formed: C-Cl in CN(C(Cl)CO)[N+](=O)[O-] 319, H-Cl in Cl (hydrogen chloride) 431